# Vibrations (calculated, gas phase, harmonic)

## c1ncnc(O[C@@H]2NCCCO2)n1, C7H10N4O2

Harmonic vibrations (cm^-1): 50, 68, 111, 154, 206, 223, 299, 372, 384, 426, 486, 499, 567, 605, 659, 695, 725, 786, 835, 844, 858, 909, 931, 943, 959, 991, 1007, 1047, 1060, 1085, 1159, 1168, 1172, 1198, 1204, 1246, 1279, 1309, 1321, 1347, 1364, 1389, 1404, 1416, 1426, 1451, 1478, 1495, 1501, 1515, 1526, 1587, 1622, 2988, 3047, 3058, 3103, 3112, 3134, 3158, 3188, 3192, 3572
Zero-point energy: 489.9 kJ/mol
Entropy at 298.15 K (vibrations below 60 cm^-1 counted as 60): 421.8 J/(mol K)
Rotational constants (GHz): 2.224, 0.470, 0.448

## N#Cc1cc([C@@H](CN)[C@H](O)/C=C\c2ccccc2)ncc1Cl, C17H16ClN3O

Harmonic vibrations (cm^-1): 18, 32, 44, 64, 76, 97, 115, 122, 138, 143, 166, 184, 213, 252, 261, 282, 322, 338, 367, 369, 391, 404, 414, 418, 458, 487, 504, 532, 566, 582, 625, 631, 666, 674, 689, 708, 717, 750, 759, 771, 780, 823, 866, 879, 902, 928, 940, 940, 958, 993, 999, 1007, 1008, 1017, 1043, 1050, 1069, 1089, 1100, 1119, 1139, 1170, 1172, 1182, 1194, 1200, 1230, 1244, 1250, 1263, 1307, 1316, 1322, 1323, 1351, 1355, 1389, 1407, 1422, 1430, 1465, 1482, 1502, 1520, 1531, 1582, 1622, 1632, 1649, 1651, 1699, 2287, 3002, 3051, 3088, 3092, 3141, 3162, 3166, 3180, 3189, 3191, 3197, 3206, 3210, 3494, 3586, 3695
Zero-point energy: 788.3 kJ/mol
Entropy at 298.15 K (vibrations below 60 cm^-1 counted as 60): 603.9 J/(mol K)
Rotational constants (GHz): 0.375, 0.227, 0.193